# Bond lengths and angles (computed, isolated molecules, atoms numbered as in the SMILES, hydrogens last)

## c1ccc(C[C@@H]2N[C@H]2c2ccccc2)cc1

| bond | length (Å) |
| --- | --- |
| C1:C2 | 1.392 |
| C2:C3 | 1.390 |
| C3:C4 | 1.396 |
| C4-C5 | 1.505 |
| C5-C6 | 1.507 |
| C6-N7 | 1.465 |
| N7-C8 | 1.478 |
| C8-C9 | 1.484 |
| C9:C10 | 1.397 |
| C10:C11 | 1.389 |
| C11:C12 | 1.392 |
| C12:C13 | 1.389 |
| C13:C14 | 1.391 |
| C4:C15 | 1.394 |
| C15:C16 | 1.392 |
| C16:C1 | 1.390 |
| C8-C6 | 1.482 |
| C14:C9 | 1.394 |

| angle | value (degrees) |
| --- | --- |
| C2-C1-C16 | 119.6 |
| C1-C2-C3 | 120.2 |
| C2-C3-C4 | 120.6 |
| C3-C4-C5 | 120.2 |
| C3-C4-C15 | 118.8 |
| C5-C4-C15 | 121.0 |
| C4-C5-C6 | 111.4 |
| C5-C6-N7 | 115.7 |
| C5-C6-C8 | 121.7 |
| N7-C6-C8 | 60.2 |
| C6-N7-C8 | 60.5 |
| N7-C8-C9 | 120.8 |
| N7-C8-C6 | 59.3 |
| C9-C8-C6 | 121.3 |

## c1ccc(C[C@@H]2N[C@@H]2c2ccco2)cc1

| bond | length (Å) |
| --- | --- |
| C1:C2 | 1.391 |
| C2:C3 | 1.391 |
| C3:C4 | 1.395 |
| C4-C5 | 1.506 |
| C5-C6 | 1.510 |
| C6-N7 | 1.468 |
| N7-C8 | 1.476 |
| C8-C9 | 1.468 |
| C9:C10 | 1.358 |
| C10:C11 | 1.432 |
| C11:C12 | 1.353 |
| C12:O13 | 1.364 |
| C4:C14 | 1.394 |
| C14:C15 | 1.391 |
| C15:C1 | 1.390 |
| C8-C6 | 1.487 |
| O13:C9 | 1.364 |

| angle | value (degrees) |
| --- | --- |
| C2-C1-C15 | 119.6 |
| C1-C2-C3 | 120.2 |
| C2-C3-C4 | 120.6 |
| C3-C4-C5 | 120.6 |
| C3-C4-C14 | 118.7 |
| C5-C4-C14 | 120.6 |
| C4-C5-C6 | 111.0 |
| C5-C6-N7 | 121.7 |
| C5-C6-C8 | 122.5 |
| N7-C6-C8 | 59.9 |
| C6-N7-C8 | 60.7 |
| N7-C8-C9 | 120.8 |
| N7-C8-C6 | 59.4 |
| C9-C8-C6 | 123.1 |

## c1ccc(C[C@@H]2N[C@H]2c2ccco2)cc1

| bond | length (Å) |
| --- | --- |
| C1:C2 | 1.390 |
| C2:C3 | 1.391 |
| C3:C4 | 1.394 |
| C4-C5 | 1.505 |
| C5-C6 | 1.507 |
| C6-N7 | 1.467 |
| N7-C8 | 1.479 |
| C8-C9 | 1.464 |
| C9:C10 | 1.357 |
| C10:C11 | 1.434 |
| C11:C12 | 1.353 |
| C12:O13 | 1.364 |
| C4:C14 | 1.395 |
| C14:C15 | 1.390 |
| C15:C1 | 1.391 |
| C8-C6 | 1.481 |
| O13:C9 | 1.363 |

| angle | value (degrees) |
| --- | --- |
| C2-C1-C15 | 119.6 |
| C1-C2-C3 | 120.1 |
| C2-C3-C4 | 120.9 |
| C3-C4-C5 | 120.8 |
| C3-C4-C14 | 118.6 |
| C5-C4-C14 | 120.6 |
| C4-C5-C6 | 111.5 |
| C5-C6-N7 | 116.2 |
| C5-C6-C8 | 120.9 |
| N7-C6-C8 | 60.2 |
| C6-N7-C8 | 60.4 |
| N7-C8-C9 | 119.7 |
| N7-C8-C6 | 59.4 |
| C9-C8-C6 | 120.8 |

## c1ccc(C[C@@H]2N[C@@H]2c2cccs2)cc1

| bond | length (Å) |
| --- | --- |
| C1:C2 | 1.390 |
| C2:C3 | 1.391 |
| C3:C4 | 1.394 |
| C4-C5 | 1.505 |
| C5-C6 | 1.507 |
| C6-N7 | 1.466 |
| N7-C8 | 1.471 |
| C8-C9 | 1.476 |
| C9:C10 | 1.367 |
| C10:C11 | 1.423 |
| C11:C12 | 1.366 |
| C12:S13 | 1.713 |
| C4:C14 | 1.395 |
| C14:C15 | 1.390 |
| C15:C1 | 1.391 |
| C8-C6 | 1.491 |
| S13:C9 | 1.721 |

| angle | value (degrees) |
| --- | --- |
| C2-C1-C15 | 119.6 |
| C1-C2-C3 | 120.2 |
| C2-C3-C4 | 120.6 |
| C3-C4-C5 | 120.7 |
| C3-C4-C14 | 118.7 |
| C5-C4-C14 | 120.6 |
| C4-C5-C6 | 111.6 |
| C5-C6-N7 | 116.6 |
| C5-C6-C8 | 122.6 |
| N7-C6-C8 | 59.7 |
| C6-N7-C8 | 61.0 |
| N7-C8-C9 | 116.3 |
| N7-C8-C6 | 59.3 |
| C9-C8-C6 | 122.7 |